Computed forces (kcal/mol/Å, ±0.2) and positions (Å), a distorted molecule. Atoms in the order of the SMILES, hydrogens last

## c1ccc(O[C@@H]2CN2)cc1

Energy above the relaxed shape: 6.2 kcal/mol

atom Fx Fy Fz x y z
C1 24.7 -28.0 1.5 2.634 -0.046 1.360
C2 -40.7 12.0 -10.2 1.893 -1.094 0.882
C3 29.2 -12.1 9.9 0.664 -0.854 0.226
C4 -8.6 25.9 -8.2 0.274 0.446 0.025
O5 14.5 20.1 19.7 -0.888 0.792 -0.645
C6 -3.3 -43.2 -24.9 -1.533 -0.204 -1.289
C7 -8.1 16.3 39.7 -2.968 -0.054 -1.454
N8 9.1 26.2 11.5 -2.435 -1.125 -0.535
C9 23.1 -41.5 9.1 1.041 1.532 0.469
C10 -26.7 69.6 -2.1 2.259 1.233 1.123
H11 6.5 2.5 5.8 3.557 -0.272 1.855
H12 8.4 -21.7 2.1 2.176 -2.091 1.072
H13 -7.8 -5.6 -3.0 0.087 -1.684 -0.121
H14 -10.7 8.2 10.9 -0.917 -0.725 -2.050
H15 10.0 -14.3 -8.3 -3.432 0.830 -0.974
H16 -7.7 -7.1 -26.0 -3.514 -0.459 -2.252
H17 -0.8 -8.1 -18.0 -2.466 -0.748 0.433
H18 -3.0 18.0 -1.8 0.695 2.513 0.278
H19 -8.3 -17.4 -7.8 2.856 2.088 1.500